Conformers, calculated (gas phase, atoms numbered as in the SMILES, hydrogens last, machine-learned potential, ±0.4 kJ/mol):

O=[N+]([O-])C#CCC1CC1

conformer	shape	energy above the lowest (kJ/mol)
1	C5-C6-C7-C8 35°	0.0
2	C5-C6-C7-C8 83°	0.7

CC(=O)CNC(=O)c1cccc(Br)c1

conformer	shape	energy above the lowest (kJ/mol)
1	C1-C2-C4-N5 178°; C2-C4-N5-C6 174°; C4-N5-C6-O7 2°; N5-C6-C8-C9 -18°	0.0
2	C1-C2-C4-N5 -177°; C2-C4-N5-C6 -173°; C4-N5-C6-O7 -2°; N5-C6-C8-C9 -163°	0.0
3	C1-C2-C4-N5 -180°; C2-C4-N5-C6 -178°; C4-N5-C6-O7 0°; N5-C6-C8-C9 9°	0.3
4	C1-C2-C4-N5 166°; C2-C4-N5-C6 -82°; C4-N5-C6-O7 -11°; N5-C6-C8-C9 -159°	6.1

N#Cc1ccc(CNC(=O)CCCO)cc1

conformer	shape	energy above the lowest (kJ/mol)
1	C5-C6-C7-N8 -101°; C6-C7-N8-C9 -86°; C7-N8-C9-O10 -5°; N8-C9-C11-C12 -96°; C9-C11-C12-C13 -48°; hydrogen bond O14-H···O10 2.04 Å	0.0
2	C5-C6-C7-N8 -106°; C6-C7-N8-C9 -93°; C7-N8-C9-O10 -1°; N8-C9-C11-C12 111°; C9-C11-C12-C13 72°; hydrogen bond O14-H···O10 1.87 Å	2.8
3	C5-C6-C7-N8 -135°; C6-C7-N8-C9 -137°; C7-N8-C9-O10 6°; N8-C9-C11-C12 148°; C9-C11-C12-C13 -73°	5.8
4	C5-C6-C7-N8 73°; C6-C7-N8-C9 -90°; C7-N8-C9-O10 -4°; N8-C9-C11-C12 133°; C9-C11-C12-C13 177°	9.2